## Bonds broken and formed (calculated, isolated molecules, 298.15 K, bond dissociation enthalpies in kcal/mol, machine-learned potential, ±0.5 kcal/mol)

CC(=O)N1CCC(O)C1 + ClCl -> Cl + CC(=O)N1CCC(O)(Cl)C1
Broken: H-C in CC(=O)N1CCC(O)C1 96.2, Cl-Cl in ClCl 57.8
Formed: H-Cl in Cl 103.0, C-Cl in CC(=O)N1CCC(O)(Cl)C1 84.3
ΔH = 154.0 - 187.3 = -33.3 kcal/mol

CC(C)C1CCNC1 + N -> CC(C)C1CCN(N)C1 + [H][H]
Broken: N-H in CC(C)C1CCNC1 91.4, N-H in N 107.2
Formed: N-N in CC(C)C1CCN(N)C1 60.6, H-H in [H][H] 104.1
ΔH = 198.6 - 164.7 = 33.9 kcal/mol